## C60 fullerenes with a closed shell (from a machine-learned potential, ±4 kcal/mol), calculated

- C60 no. 469: pairs of pentagons that share an edge 10, roundness (shortest over longest axis) 0.63, energy above the lowest C60 cage with a closed shell 228.7 kcal/mol
- C60 no. 389: pairs of pentagons that share an edge 10, roundness (shortest over longest axis) 0.57, energy above the lowest C60 cage with a closed shell 235.4 kcal/mol
- C60 no. 1782: pairs of pentagons that share an edge 6, roundness (shortest over longest axis) 0.85, energy above the lowest C60 cage with a closed shell 138.1 kcal/mol
- C60 no. 769: pairs of pentagons that share an edge 8, roundness (shortest over longest axis) 0.75, energy above the lowest C60 cage with a closed shell 175.2 kcal/mol
- C60 no. 1249: pairs of pentagons that share an edge 8, roundness (shortest over longest axis) 0.67, energy above the lowest C60 cage with a closed shell 186.2 kcal/mol
- C60 no. 697: pairs of pentagons that share an edge 8, roundness (shortest over longest axis) 0.78, energy above the lowest C60 cage with a closed shell 155.5 kcal/mol
- C60 no. 1410: pairs of pentagons that share an edge 6, roundness (shortest over longest axis) 0.71, energy above the lowest C60 cage with a closed shell 134.4 kcal/mol
- C60 no. 151: pairs of pentagons that share an edge 10, roundness (shortest over longest axis) 0.59, energy above the lowest C60 cage with a closed shell 222.9 kcal/mol
- C60 no. 703: pairs of pentagons that share an edge 7, roundness (shortest over longest axis) 0.66, energy above the lowest C60 cage with a closed shell 174.9 kcal/mol
- C60 no. 1583: pairs of pentagons that share an edge 6, roundness (shortest over longest axis) 0.79, energy above the lowest C60 cage with a closed shell 137.8 kcal/mol
- C60 no. 269: pairs of pentagons that share an edge 10, roundness (shortest over longest axis) 0.70, energy above the lowest C60 cage with a closed shell 206.4 kcal/mol
- C60 no. 552: pairs of pentagons that share an edge 8, roundness (shortest over longest axis) 0.70, energy above the lowest C60 cage with a closed shell 166.4 kcal/mol


## Isomers of C48 with a closed shell (from a machine-learned potential, ±0.17 eV)

| cage | pairs of pentagons that share an edge | roundness (shortest over longest axis) | energy above the lowest C48 cage with a closed shell (eV) |
| --- | --- | --- | --- |
| C48 no. 192 | 8 | 0.84 | 0.94 |
| C48 no. 194 | 8 | 0.82 | 1.15 |
| C48 no. 137 | 9 | 0.83 | 1.63 |
| C48 no. 154 | 9 | 0.78 | 2.16 |
| C48 no. 184 | 9 | 0.73 | 2.31 |
| C48 no. 164 | 9 | 0.77 | 2.32 |
| C48 no. 128 | 10 | 0.79 | 2.53 |
| C48 no. 100 | 10 | 0.72 | 2.74 |
| C48 no. 190 | 9 | 0.70 | 2.77 |
| C48 no. 44 | 10 | 0.70 | 2.83 |
| C48 no. 67 | 10 | 0.70 | 2.99 |
| C48 no. 126 | 11 | 0.82 | 3.02 |
| C48 no. 130 | 10 | 0.75 | 3.15 |
| C48 no. 111 | 10 | 0.69 | 3.19 |
| C48 no. 50 | 10 | 0.69 | 3.34 |
| C48 no. 153 | 11 | 0.82 | 3.52 |
| C48 no. 47 | 11 | 0.72 | 3.54 |
| C48 no. 55 | 11 | 0.72 | 3.67 |
| C48 no. 105 | 11 | 0.72 | 3.81 |
| C48 no. 96 | 11 | 0.71 | 3.95 |
| C48 no. 28 | 12 | 0.70 | 4.05 |
| C48 no. 56 | 12 | 0.71 | 4.21 |
| C48 no. 32 | 12 | 0.70 | 4.27 |
| C48 no. 10 | 13 | 0.63 | 4.84 |
| C48 no. 11 | 13 | 0.62 | 5.08 |
| C48 no. 123 | 12 | 0.68 | 5.08 |
| C48 no. 122 | 12 | 0.65 | 5.11 |
| C48 no. 60 | 12 | 0.68 | 5.16 |
| C48 no. 20 | 13 | 0.62 | 5.66 |
| C48 no. 30 | 13 | 0.64 | 5.69 |


## Isomers of C60 with a closed shell (machine-learned potential, ±17 kJ/mol)

cage          pairs of pentagons that share an edge  roundness (shortest over longest axis)  energy above the lowest C60 cage with a closed shell (kJ/mol)
C60 no. 1514  5                                      0.74                                    478
C60 no. 1604  6                                      0.82                                    532
C60 no. 1761  6                                      0.83                                    541
C60 no. 1717  6                                      0.79                                    547
C60 no. 1508  6                                      0.73                                    573
C60 no. 1609  7                                      0.82                                    583
C60 no. 1769  7                                      0.83                                    589
C60 no. 1395  6                                      0.73                                    593
C60 no. 1729  6                                      0.77                                    595
C60 no. 1591  6                                      0.75                                    595
C60 no. 1529  6                                      0.79                                    605
C60 no. 533   7                                      0.69                                    633
C60 no. 706   7                                      0.70                                    641
C60 no. 1340  7                                      0.78                                    665
C60 no. 1364  7                                      0.81                                    691
C60 no. 821   7                                      0.71                                    706
C60 no. 1571  7                                      0.70                                    726
C60 no. 911   8                                      0.75                                    730
C60 no. 693   9                                      0.71                                    780
C60 no. 1275  8                                      0.68                                    787
C60 no. 423   9                                      0.66                                    791
C60 no. 1284  7                                      0.66                                    794
C60 no. 390   9                                      0.60                                    859
C60 no. 121   10                                     0.64                                    894
C60 no. 1333  9                                      0.63                                    923
C60 no. 118   9                                      0.61                                    937
C60 no. 302   10                                     0.60                                    957
C60 no. 509   10                                     0.62                                    969
C60 no. 327   11                                     0.60                                    1016
C60 no. 51    12                                     0.53                                    1103


## The best cage of each fullerene size, with a closed shell; above C60, without touching pentagons (errors not measured)

cage  touching pentagon pairs  energy per atom above C60 (kJ/mol)
C36   12                       30.95
C38   11                       27.39
C40   10                       24.24
C42   9                        21.35
C44   8                        18.44
C46   8                        17.48
C48   7                        15.20
C50   5                        10.87
C52   5                        10.43
C54   4                        8.54
C56   4                        6.88
C58   4                        6.78
C60   0                        0.00
C70   0                        -3.29
C72   0                        -1.86
C74   0                        -3.34
C76   0                        -4.10
C78   0                        -4.85
C80   0                        -4.75